Electron affinities of radicals (computed, isolated molecules, 298.15 K, ±0.02 eV):

| radical | anion | electron affinity (eV) |
| --- | --- | --- |
| CS(=O)(=O)[CH]NC(=O)CBr | CS(=O)(=O)[CH-]NC(=O)CBr | 2.278 |
| CS(=O)(=O)[CH]NC(=O)CC(N)=O | CS(=O)(=O)[CH-]NC(=O)CC(N)=O | 2.342 |
| CS(=O)(=O)[CH]NC(=O)CC(F)(F)F | CS(=O)(=O)[CH-]NC(=O)CC(F)(F)F | 2.370 |
| CS(=O)(=O)CNC(=O)[CH]Br | CS(=O)(=O)CNC(=O)[CH-]Br | 2.514 |
| [CH2]S(=O)(=O)CNC(=O)CBr | [CH2-]S(=O)(=O)CNC(=O)CBr | 2.690 |
| [CH2]S(=O)(=O)CNC(=O)CC(F)(F)F | [CH2-]S(=O)(=O)CNC(=O)CC(F)(F)F | 2.752 |
| [CH2]S(=O)(=O)CNC(=O)CC(N)=O | [CH2-]S(=O)(=O)CNC(=O)CC(N)=O | 2.767 |
| CS(=O)(=O)CNC(=O)[CH]C(N)=O | CS(=O)(=O)CNC(=O)[CH-]C(N)=O | 3.126 |
| CS(=O)(=O)CNC(=O)[CH]C(F)(F)F | CS(=O)(=O)CNC(=O)[CH-]C(F)(F)F | 3.181 |
| CS(=O)(=O)CNC(=O)CC([NH])=O | CS(=O)(=O)CNC(=O)CC([NH-])=O | 3.907 |
| CS(=O)(=O)C[N]C(=O)CBr | CS(=O)(=O)C[N-]C(=O)CBr | 3.954 |
| CS(=O)(=O)C[N]C(=O)CC(F)(F)F | CS(=O)(=O)C[N-]C(=O)CC(F)(F)F | 3.993 |
| CS(=O)(=O)C[N]C(=O)CC(N)=O | CS(=O)(=O)C[N-]C(=O)CC(N)=O | 4.069 |